# Electron affinities of radicals, computed (isolated molecules, 298.15 K, from a machine-learned potential, ±0.02 eV)

radical: anion; electron affinity (eV)
C=CC1C[C]1C(C)=O: C=CC1C[C-]1C(C)=O; 1.922
[CH2]C(=O)C1CC1C=C: C=CC1CC1C([CH2-])=O; 1.972